**Reaction thermochemistry (computed, gas phase, 298.15 K, ±1.5 to 4 kJ/mol)**

reaction                                                                                                   type                                             reaction enthalpy (kJ/mol)
CN=CC[N+](=O)[O-] + 3 hydrogen ([H][H]) ⇌ CN=CCN + 2 water (O)                                             reduction of the nitro group with hydrogen       -443.1
CN=CC[N+](=O)[O-] + hydrogen ([H][H]) ⇌ CNCC[N+](=O)[O-]                                                   hydrogenation of the C=N bond                    -96.9
CN=CC[N+](=O)[O-] + chlorine (ClCl) ⇌ CN=CC(Cl)[N+](=O)[O-] + hydrogen chloride (Cl)                       chlorination of a saturated carbon               -99.8
CN=CC[N+](=O)[O-] + methane (C) ⇌ C=NC + CC[N+](=O)[O-]                                                    exchange of groups with methane                  19.9
CN=CC[SiH3] + chlorine (ClCl) ⇌ CN=CC([SiH3])Cl + hydrogen chloride (Cl)                                   chlorination of a saturated carbon               -109.4
CN=CC[SiH3] + hydrogen ([H][H]) ⇌ CNCC[SiH3]                                                               hydrogenation of the C=N bond                    -76.0
CN=CC[SiH3] + methane (C) ⇌ C=NC + CC[SiH3]                                                                exchange of groups with methane                  42.3
CN=CC[SiH3] + chlorine (ClCl) ⇌ [SiH3]CC=NCCl + hydrogen chloride (Cl)                                     chlorination of a saturated carbon               -115.6
CN=CCc1ccc(C#N)cc1 + water (O) ⇌ CN=CCc1ccc(C(N)=O)cc1                                                     addition of water to the C≡N bond                -72.3
CN=CCc1ccc(C#N)cc1 + chlorine (ClCl) ⇌ CN=CCc1ccc(C#N)cc1Cl + hydrogen chloride (Cl)                       chlorination of the aromatic ring                -119.0
CN=CCc1ccc(C#N)cc1 + nitric acid (O[N+](=O)[O-]) ⇌ CN=CCc1ccc(C#N)c([N+](=O)[O-])c1 + water (O)            nitration of the aromatic ring with nitric acid  -98.7
CN=CCc1ccc(C#N)cc1 + nitric acid (O[N+](=O)[O-]) ⇌ CN=CCc1ccc(C#N)cc1[N+](=O)[O-] + water (O)              nitration of the aromatic ring with nitric acid  -112.6
CN=CCc1ccc(C(F)(F)F)cc1 + chlorine (ClCl) ⇌ FC(F)(F)c1ccc(CC=NCCl)cc1 + hydrogen chloride (Cl)             chlorination of a saturated carbon               -116.6
CN=CCc1ccc(C(F)(F)F)cc1 + nitric acid (O[N+](=O)[O-]) ⇌ CN=CCc1ccc(C(F)(F)F)cc1[N+](=O)[O-] + water (O)    nitration of the aromatic ring with nitric acid  -115.0
CN=CCc1ccc(C(F)(F)F)cc1 + hydrogen ([H][H]) ⇌ CNCCc1ccc(C(F)(F)F)cc1                                       hydrogenation of the C=N bond                    -85.9
CN=CCc1ccc(C(F)(F)F)cc1 + nitric acid (O[N+](=O)[O-]) ⇌ CN=CCc1ccc(C(F)(F)F)c([N+](=O)[O-])c1 + water (O)  nitration of the aromatic ring with nitric acid  -92.5
CN=CCc1ccc(Cl)cc1 + chlorine (ClCl) ⇌ CN=CCc1ccc(Cl)cc1Cl + hydrogen chloride (Cl)                         chlorination of the aromatic ring                -121.4
CN=CCc1ccc(Cl)cc1 + hydrogen ([H][H]) ⇌ CNCCc1ccc(Cl)cc1                                                   hydrogenation of the C=N bond                    -85.6
CN=CCc1ccc(Cl)cc1 + chlorine (ClCl) ⇌ ClCN=CCc1ccc(Cl)cc1 + hydrogen chloride (Cl)                         chlorination of a saturated carbon               -117.1
CN=CCc1ccc(Cl)cc1 + chlorine (ClCl) ⇌ CN=CCc1ccc(Cl)c(Cl)c1 + hydrogen chloride (Cl)                       chlorination of the aromatic ring                -114.2
CN=CCc1ccc(F)cc1 + nitric acid (O[N+](=O)[O-]) ⇌ CN=CCc1ccc(F)cc1[N+](=O)[O-] + water (O)                  nitration of the aromatic ring with nitric acid  -116.4
CN=CCc1ccc(F)cc1 + chlorine (ClCl) ⇌ CN=CCc1ccc(F)c(Cl)c1 + hydrogen chloride (Cl)                         chlorination of the aromatic ring                -112.0
CN=CCc1ccc(F)cc1 + methane (C) ⇌ C=NC + CCc1ccc(F)cc1                                                      exchange of groups with methane                  33.5
CN=CCc1ccc(F)cc1 + nitric acid (O[N+](=O)[O-]) ⇌ CN=CCc1ccc(F)c([N+](=O)[O-])c1 + water (O)                nitration of the aromatic ring with nitric acid  -98.0
CN=CCc1ccc(N)cc1 + chlorine (ClCl) ⇌ CN=CCc1ccc(N)cc1Cl + hydrogen chloride (Cl)                           chlorination of the aromatic ring                -125.6
CN=CCc1ccc(N)cc1 + hydrogen ([H][H]) ⇌ CNCCc1ccc(N)cc1                                                     hydrogenation of the C=N bond                    -84.7
CN=CCc1ccc(N)cc1 + nitric acid (O[N+](=O)[O-]) ⇌ CN=CCc1ccc(N)c([N+](=O)[O-])c1 + water (O)                nitration of the aromatic ring with nitric acid  -136.7
CN=CCc1ccc(N)cc1 + chlorine (ClCl) ⇌ CN=CC(Cl)c1ccc(N)cc1 + hydrogen chloride (Cl)                         chlorination of a saturated carbon               -120.3
CN=CCc1ccncc1 + nitric acid (O[N+](=O)[O-]) ⇌ CN=CCc1ccnc([N+](=O)[O-])c1 + water (O)                      nitration of the aromatic ring with nitric acid  -121.0
CN=CCc1ccncc1 + methane (C) ⇌ C=NC + CCc1ccncc1                                                            exchange of groups with methane                  31.9
CN=CCc1ccncc1 + chlorine (ClCl) ⇌ CN=CC(Cl)c1ccncc1 + hydrogen chloride (Cl)                               chlorination of a saturated carbon               -115.3
CN=CCc1ccncc1 + chlorine (ClCl) ⇌ CN=CCc1ccnc(Cl)c1 + hydrogen chloride (Cl)                               chlorination of the aromatic ring                -129.5
BrC(Cc1ccccc1)c1ccco1 + chlorine (ClCl) ⇌ Clc1coc(C(Br)Cc2ccccc2)c1 + hydrogen chloride (Cl)               chlorination of the aromatic ring                -108.2
BrC(Cc1ccccc1)c1ccco1 + methane (C) ⇌ BrCc1ccco1 + ethylbenzene (CCc1ccccc1)                               exchange of groups with methane                  26.9
BrC(Cc1ccccc1)c1ccco1 + chlorine (ClCl) ⇌ ClC(Br)(Cc1ccccc1)c1ccco1 + hydrogen chloride (Cl)               chlorination of a saturated carbon               -105.4
BrC(Cc1ccccc1)c1ccco1 + chlorine (ClCl) ⇌ ClC(c1ccccc1)C(Br)c1ccco1 + hydrogen chloride (Cl)               chlorination of a saturated carbon               -114.3
BrCCBr ⇌ C=CBr + hydrogen bromide (Br)                                                                     loss of hydrogen bromide                         78.6
BrCCBr + hydrogen chloride (Cl) ⇌ ClCCBr + hydrogen bromide (Br)                                           exchange of bromine for chlorine                 10.0
BrCCBr + methane (C) ⇌ bromomethane (CBr) + bromoethane (CCBr)                                             exchange of groups with methane                  14.4
BrCCBr + ammonia (N) ⇌ NCCBr + hydrogen bromide (Br)                                                       exchange of bromine for amino                    17.7
BrCCC1CCC1 + chlorine (ClCl) ⇌ ClC(CBr)C1CCC1 + hydrogen chloride (Cl)                                     chlorination of a saturated carbon               -128.8
BrCCC1CCC1 + hydrogen ([H][H]) ⇌ CCC(C)CCBr                                                                opening of the four-membered ring with hydrogen  -144.4
BrCCC1CCC1 ⇌ vinylcyclobutane (C=CC1CCC1) + hydrogen bromide (Br)                                          loss of hydrogen bromide                         71.5
BrCCC1CCC1 + methane (C) ⇌ methylcyclobutane (CC1CCC1) + bromoethane (CCBr)                                exchange of groups with methane                  13.6
BrCCOc1ccccc1 + chlorine (ClCl) ⇌ ClC(CBr)Oc1ccccc1 + hydrogen chloride (Cl)                               chlorination of a saturated carbon               -132.0
BrCCOc1ccccc1 + ammonia (N) ⇌ NCCOc1ccccc1 + hydrogen bromide (Br)                                         exchange of bromine for amino                    16.0
BrCCOc1ccccc1 + methane (C) ⇌ bromomethane (CBr) + CCOc1ccccc1                                             exchange of groups with methane                  11.5
BrCCOc1ccccc1 + chlorine (ClCl) ⇌ Clc1cccc(OCCBr)c1 + hydrogen chloride (Cl)                               chlorination of the aromatic ring                -122.8